## Deprotonation enthalpies, computed (gas phase, 298.15 K, machine-learned potential, ±0.5 kcal/mol)

### COC(C)C[N+](=O)[O-]

| ion formed | atom | deprotonation enthalpy (kcal/mol) |
| --- | --- | --- |
| COC(C)[CH-][N+](=O)[O-] | C | 350.2 |

### CCCCCCC=O

| ion formed | atom | deprotonation enthalpy (kcal/mol) |
| --- | --- | --- |
| CCCCC[CH-]C=O | C | 362.3 |